Isomers (computed, isolated molecules, 298.15 K, ±1 kJ/mol)

**C14H15Cl**

{"isomer": "C=C(/C=C\\c1ccc(Cl)cc1)C1CCC1", "relative_enthalpy_kj_per_mol": 20}
{"isomer": "C=C(/C=C/c1ccc(Cl)cc1)C1CCC1", "relative_enthalpy_kj_per_mol": 0}

**C7H10F2O2**

{"isomer": "O=CC[C@H](CC(F)F)[C@@H]1CO1", "relative_enthalpy_kj_per_mol": 1}
{"isomer": "O=CC[C@H](CC(F)F)[C@H]1CO1", "relative_enthalpy_kj_per_mol": 0}